# Calculated conformers of CO[C@@H](CO)c1ccc(C(N)=O)cc1N[C@@H]1CCCOCC1 (isolated molecules, atoms numbered as in the SMILES, hydrogens last, from a machine-learned potential, ±0.1 kcal/mol)

conformer: shape, ΔE (kcal/mol)
- 1: C1-O2-C3-C4 171°; O2-C3-C4-O5 -175°; C3-C4-O5-H29 -62°; O2-C3-C6-C7 137°; C8-C9-C10-N11 -20°; hydrogen bond N15-H···O2 1.99 Å, 0.00
- 2: C1-O2-C3-C4 171°; O2-C3-C4-O5 -57°; C3-C4-O5-H29 51°; O2-C3-C6-C7 137°; C8-C9-C10-N11 20°; hydrogen bond N15-H···O2 2.01 Å, 0.62
- 3: C1-O2-C3-C4 171°; O2-C3-C4-O5 -174°; C3-C4-O5-H29 -64°; O2-C3-C6-C7 138°; C8-C9-C10-N11 -19°; hydrogen bond N15-H···O2 2.00 Å, 0.63
- 4: C1-O2-C3-C4 170°; O2-C3-C4-O5 -173°; C3-C4-O5-H29 -63°; O2-C3-C6-C7 135°; C8-C9-C10-N11 158°; hydrogen bond N15-H···O2 1.98 Å, 2.71
- 5: C1-O2-C3-C4 168°; O2-C3-C4-O5 59°; C3-C4-O5-H29 42°; O2-C3-C6-C7 136°; C8-C9-C10-N11 17°; hydrogen bond N15-H···O2 1.99 Å, 3.26